Geometry and vibrations of COc1ccc(CC=C=CP(C)C)cc1, C13H17OP (calculated, isolated molecules, Å, at the energy minimum):

Vibrational wavenumbers, cm⁻¹: 28, 34, 45, 68, 79, 95, 146, 168, 204, 211, 223, 235, 259, 272, 289, 320, 342, 386, 423, 431, 485, 522, 529, 641, 657, 675, 678, 711, 722, 737, 778, 824, 829, 832, 855, 871, 892, 923, 937, 945, 955, 969, 976, 1032, 1083, 1115, 1125, 1183, 1194, 1197, 1214, 1228, 1240, 1285, 1312, 1324, 1329, 1336, 1357, 1413, 1452, 1462, 1466, 1473, 1477, 1480, 1488, 1506, 1518, 1556, 1630, 1666, 2003, 3020, 3022, 3026, 3030, 3066, 3088, 3113, 3119, 3120, 3130, 3131, 3142, 3158, 3168, 3175, 3204, 3218
Zero-point energy: 695 kJ/mol
Entropy at 298.15 K (vibrations below 60 cm^-1 counted as 60): 542.9 J/(mol K)
Rotational constants (GHz): 0.710, 0.388, 0.302

32
C13H17OP
C -0.491 -3.432 -2.364
O -0.640 -3.259 -0.969
C -0.976 -2.013 -0.538
C -1.125 -1.868 0.844
C -1.461 -0.638 1.379
C -1.658 0.480 0.561
C -1.971 1.821 1.159
C -0.768 2.500 1.783
C 0.401 1.925 1.918
C 1.558 1.322 1.989
P 2.845 1.391 0.697
C 1.953 2.312 -0.611
C 2.643 -0.319 0.044
C -1.507 0.317 -0.808
C -1.171 -0.917 -1.370
H -1.424 -3.220 -2.889
H -0.222 -4.473 -2.510
H 0.300 -2.793 -2.759
H -0.972 -2.733 1.474
H -1.567 -0.537 2.451
H -2.748 1.720 1.921
H -2.380 2.480 0.390
H -0.907 3.513 2.144
H 1.802 0.742 2.874
H 1.820 3.349 -0.306
H 0.978 1.874 -0.822
H 2.563 2.297 -1.514
H 3.271 -0.438 -0.840
H 1.603 -0.527 -0.214
H 2.976 -1.039 0.792
H -1.656 1.166 -1.465
H -1.069 -1.001 -2.441